Enthalpies of isomers (computed, isolated molecules, 298.15 K, ±0.3 kcal/mol)

C16H17NO4

{"isomer": "COC(=O)[C@H]1CC[C@@H](C(=O)Nc2cc3ccccc3o2)C1", "delta_h_relative_to_the_lowest_isomer_listed_kcal_per_mol": 0.0}
{"isomer": "COC(=O)[C@H]1CC[C@H](C(=O)Nc2cc3ccccc3o2)C1", "delta_h_relative_to_the_lowest_isomer_listed_kcal_per_mol": 0.2}

C5H4ClNO

{"isomer": "Oc1cc(Cl)ccn1", "delta_h_relative_to_the_lowest_isomer_listed_kcal_per_mol": 0.0}
{"isomer": "O=c1cc(Cl)cc[nH]1", "delta_h_relative_to_the_lowest_isomer_listed_kcal_per_mol": 0.7}
{"isomer": "N#CCC(=C=O)CCl", "delta_h_relative_to_the_lowest_isomer_listed_kcal_per_mol": 33.6}
{"isomer": "O=c1ccn(Cl)cc1", "delta_h_relative_to_the_lowest_isomer_listed_kcal_per_mol": 42.5}
{"isomer": "C#CCC(=O)/N=C\\Cl", "delta_h_relative_to_the_lowest_isomer_listed_kcal_per_mol": 56.6}

C14H14O

{"isomer": "C#CCc1cccc(/C=C/CC(C)=O)c1", "delta_h_relative_to_the_lowest_isomer_listed_kcal_per_mol": 0.0}
{"isomer": "C#CCc1cccc(/C=C\\CC(C)=O)c1", "delta_h_relative_to_the_lowest_isomer_listed_kcal_per_mol": 0.9}

C10H20O

{"isomer": "CC[C@H]1C[C@H](C(C)(C)C)CO1", "delta_h_relative_to_the_lowest_isomer_listed_kcal_per_mol": 0.0}
{"isomer": "CC[C@H]1C[C@@H](C(C)(C)C)CO1", "delta_h_relative_to_the_lowest_isomer_listed_kcal_per_mol": 0.2}

C8H11N3O4S

{"isomer": "O=C[C@H]1CC[C@@H](S(=O)(=O)Nc2nnco2)C1", "delta_h_relative_to_the_lowest_isomer_listed_kcal_per_mol": 0.0}
{"isomer": "O=C[C@H]1CC[C@H](S(=O)(=O)Nc2nnco2)C1", "delta_h_relative_to_the_lowest_isomer_listed_kcal_per_mol": 1.0}

C8H14N4O3S

{"isomer": "C[C@@H]1CC[C@@H](NS(=O)(=O)c2nnon2)CC1", "delta_h_relative_to_the_lowest_isomer_listed_kcal_per_mol": 0.0}
{"isomer": "C[C@@H]1CC[C@H](NS(=O)(=O)c2nnon2)CC1", "delta_h_relative_to_the_lowest_isomer_listed_kcal_per_mol": 0.7}

C8H10O3

{"isomer": "CC#C[C@H]1C(=O)OC[C@@H]1OC", "delta_h_relative_to_the_lowest_isomer_listed_kcal_per_mol": 0.0}
{"isomer": "CC#C[C@H]1C(=O)OC[C@H]1OC", "delta_h_relative_to_the_lowest_isomer_listed_kcal_per_mol": 1.0}

C9H9FO2

{"isomer": "C=C(CO/C=C\\F)c1ccco1", "delta_h_relative_to_the_lowest_isomer_listed_kcal_per_mol": 0.0}
{"isomer": "C=C(CO/C=C/F)c1ccco1", "delta_h_relative_to_the_lowest_isomer_listed_kcal_per_mol": 0.9}